Computed conformers of CSc1cncc(C(=O)Oc2nncs2)c1 (gas phase, atoms numbered as in the SMILES, hydrogens last, ±0.1 kcal/mol)

| conformer | shape | ΔE (kcal/mol) |
| --- | --- | --- |
| 1 | C1-S2-C3-C4 -178°; C6-C7-C8-O9 -179°; C7-C8-O10-C11 179°; C8-O10-C11-N12 -178° | 0.00 |
| 2 | C1-S2-C3-C4 3°; C6-C7-C8-O9 -179°; C7-C8-O10-C11 -180°; C8-O10-C11-N12 -179° | 0.45 |
| 3 | C1-S2-C3-C4 179°; C6-C7-C8-O9 180°; C7-C8-O10-C11 -177°; C8-O10-C11-N12 110° | 1.94 |
| 4 | C1-S2-C3-C4 178°; C6-C7-C8-O9 179°; C7-C8-O10-C11 -177°; C8-O10-C11-N12 99° | 1.98 |
| 5 | C1-S2-C3-C4 -2°; C6-C7-C8-O9 1°; C7-C8-O10-C11 -177°; C8-O10-C11-N12 105° | 2.57 |